# Enthalpies of isomers of C11H16N2OS (calculated, gas phase, 298.15 K, ±3 kJ/mol)

| isomer | enthalpy above the lowest of these (kJ/mol) |
| --- | --- |
| C[C@@]1(O)CC[C@@H](/N=C/c2ccns2)CC1 | 80.7 |
| CC[C@](C)(S)c1cccnc1NC(C)=O | 0.0 |
| CCO[C@H]1c2ncsc2[C@H]2[C@@H]1CC[C@H]2N | 96.7 |
| CN[C@H]1CS[C@@H](OCc2ccncc2)C1 | 129.0 |